One bond to hydrogen stretched or pressed: calculated positions (Å) and forces (eV/Å, ±0.009); atoms in the order of the SMILES, hydrogens last

molecule	bond	relaxed length (Å)	length (Å)	force on H, away from its neighbour (eV/Å)	energy above the relaxed shape (eV)
N#C[C@H](O)C[C@@H]1CO1	C3–H9	1.090	1.306	-3.899	0.523

# N#C[C@H](O)C[C@@H]1CO1

{"atoms": ["N", "C", "C", "O", "C", "C", "C", "O", "H", "H", "H", "H", "H", "H", "H"],
 "positions": [[-0.909, 0.058, 3.03], [-0.738, 0.612, 2.029], [-0.471, 1.283, 0.734], [-1.625, 1.339, -0.064], [0.696, 0.593, 0.023], [0.437, -0.872, -0.184], [0.586, -1.499, -1.494], [-0.717, -1.176, -0.995], [-0.145, 2.519, 1.004], [-1.706, 0.492, -0.52], [1.607, 0.719, 0.609], [0.828, 1.093, -0.936], [0.509, -1.501, 0.696], [0.915, -0.895, -2.33], [0.787, -2.559, -1.559]],
 "forces": [[0.003, -0.004, -0.026], [0.044, 0.245, -0.06], [0.728, 3.158, 0.609], [0.18, 0.189, 0.223], [0.032, 0.195, 0.019], [-0.065, -0.035, 0.017], [-0.003, 0.031, -0.003], [0.013, -0.008, -0.001], [-0.976, -3.699, -0.757], [0.045, -0.068, -0.037], [-0.001, 0.002, -0.004], [0.001, -0.004, 0.008], [0.0, 0.005, 0.0], [-0.002, -0.009, 0.008], [0.003, 0.005, 0.004]]}